Computed isomers (gas phase, 298.15 K)

**C11H19BN4O3S (±0.9 kcal/mol)**

| isomer | enthalpy above the lowest of these (kcal/mol) |
| --- | --- |
| C[C@@H]1NCC[C@@H](Sc2cnc(B(O)O)c(N)n2)[C@@H]1CO | 0.0 |
| N#C[C@@H]1C[C@@H](N)[C@@]23NCNC[C@]2(B(O)O)SCO[C@H]3C1 | 19.4 |
| C[C@@H](Oc1nnns1)[C@@H]1CC[C@H]2NC[C@@H](B(O)O)[C@H]2C1 | 43.6 |

**C8H12ClF3O (±0.6 kcal/mol)**

| isomer | enthalpy above the lowest of these (kcal/mol) |
| --- | --- |
| FC(F)(F)O[C@H]1CC[C@@H](CCl)CC1 | 0.0 |
| FC(F)(F)O[C@@H]1CCC[C@@H](Cl)CC1 | 4.7 |
| FC(F)(F)OCC[C@@H]1CCC[C@@H]1Cl | 5.5 |
| FC(F)(F)OCC[C@@H](Cl)C1CCC1 | 25.0 |
| FC(F)(F)O[C@@H](Cl)CCC1CCC1 | 27.6 |

**C9H11N7O (±0.3 kcal/mol)**

| isomer | enthalpy above the lowest of these (kcal/mol) |
| --- | --- |
| CO/C(=N/c1ncn[nH]1)c1cc(CN)cnn1 | 0.0 |
| CO/C(=N\c1ncn[nH]1)c1cc(CN)cnn1 | 3.6 |